Distorted molecules: calculated positions (nm) and forces (kJ/mol/nm, ±9); atoms in the order of the SMILES, hydrogens last

# O=C[C@H](Cc1cccs1)OC(F)(F)F

Energy above the relaxed shape: 410.9 kJ/mol

| atom | x (nm) | y (nm) | z (nm) | Fx (kJ/mol/nm) | Fy (kJ/mol/nm) | Fz (kJ/mol/nm) |
| --- | --- | --- | --- | --- | --- | --- |
| O1 | 0.3211 | 0.1169 | 0.1433 | 4703 | -1064 | -1657 |
| C2 | 0.2084 | 0.1203 | 0.1645 | -4614 | 3622 | 4139 |
| C3 | 0.0953 | 0.0576 | 0.0983 | -1218 | -5908 | -118 |
| C4 | 0.1018 | 0.0667 | -0.0480 | 4040 | -3090 | -2863 |
| C5 | 0.0148 | -0.0382 | -0.1203 | -2895 | 5582 | -2192 |
| C6 | -0.1033 | -0.0007 | -0.1994 | 2082 | 834 | 4106 |
| C7 | -0.1673 | -0.1248 | -0.2357 | -8101 | 13731 | -2174 |
| C8 | -0.1104 | -0.2287 | -0.2338 | 8015 | -8517 | 2047 |
| S9 | 0.0529 | -0.1927 | -0.1469 | -188 | -3870 | -574 |
| O10 | -0.0347 | 0.0993 | 0.1352 | 1437 | 1859 | -1163 |
| C11 | -0.1029 | 0.0313 | 0.2227 | 1181 | -614 | 1845 |
| F12 | -0.1395 | -0.0892 | 0.1875 | -82 | -1004 | -719 |
| F13 | -0.2068 | 0.1015 | 0.2449 | -2214 | 958 | 984 |
| F14 | -0.0328 | 0.0132 | 0.3396 | -305 | 256 | -478 |
| H15 | 0.1702 | 0.1945 | 0.2474 | 282 | -971 | -740 |
| H16 | 0.0895 | -0.0606 | 0.1250 | 926 | 2323 | -435 |
| H17 | 0.1049 | 0.1693 | -0.0726 | -1140 | 1016 | -1004 |
| H18 | 0.2202 | 0.0372 | -0.0940 | -2868 | 684 | 1909 |
| H19 | -0.1453 | 0.1093 | -0.1846 | 570 | -2674 | -649 |
| H20 | -0.2662 | -0.0928 | -0.2767 | 436 | -1443 | 31 |
| H21 | -0.1388 | -0.3222 | -0.2670 | -50 | -1713 | -297 |

Bond to hydrogen, length, relaxed length, force on H away from its neighbour:
C2–H15 0.1176 0.1102 -1226
C3–H16 0.1213 0.1092 -2403
C4–H17 0.1056 0.1091 1188
C4–H18 0.1304 0.1090 -3432
C6–H19 0.1187 0.1080 -2761
C7–H20 0.1117 0.1079 -811
C8–H21 0.1032 0.1076 1661

# O=C(O)c1ccnc(CCO)n1

Energy above the relaxed shape: 776.1 kJ/mol

| atom | x (nm) | y (nm) | z (nm) | Fx (kJ/mol/nm) | Fy (kJ/mol/nm) | Fz (kJ/mol/nm) |
| --- | --- | --- | --- | --- | --- | --- |
| O1 | -0.1215 | -0.1304 | 0.3715 | 80 | -8978 | 11776 |
| C2 | -0.1323 | -0.0531 | 0.2987 | -3108 | 10892 | -14331 |
| O3 | -0.2371 | 0.0502 | 0.2665 | 250 | -5481 | 11590 |
| C4 | -0.0511 | -0.0588 | 0.1727 | -1424 | 1890 | -144 |
| C5 | 0.0566 | -0.1286 | 0.1667 | 5756 | -6058 | 2825 |
| C6 | 0.1333 | -0.1320 | 0.0453 | 3056 | -7010 | 10803 |
| N7 | 0.1007 | -0.0678 | -0.0451 | -493 | 8481 | -12180 |
| C8 | 0.0128 | 0.0333 | -0.0460 | -807 | -10584 | 12727 |
| C9 | -0.0453 | 0.0905 | -0.1412 | -2450 | 10095 | -11014 |
| C10 | 0.0685 | 0.1408 | -0.2587 | -2434 | -2245 | 1213 |
| O11 | 0.0802 | 0.0146 | -0.3307 | 1405 | 854 | 597 |
| N12 | -0.0842 | 0.0050 | 0.0655 | -21 | 4995 | -2988 |
| H13 | -0.2381 | 0.0862 | 0.1901 | 1088 | 3082 | -8254 |
| H14 | 0.0796 | -0.2052 | 0.2599 | -151 | 2125 | -2396 |
| H15 | 0.2257 | -0.1930 | 0.0399 | -722 | -81 | 105 |
| H16 | -0.1313 | 0.0598 | -0.2001 | 306 | -1135 | 189 |
| H17 | -0.0820 | 0.1907 | -0.1131 | -47 | -277 | 675 |
| H18 | 0.0157 | 0.2163 | -0.3201 | 569 | -627 | 87 |
| H19 | 0.1596 | 0.1838 | -0.2107 | -498 | -622 | -514 |
| H20 | 0.1178 | -0.0478 | -0.2636 | -356 | 686 | -768 |

Bond to hydrogen, length, relaxed length, force on H away from its neighbour:
O3–H13 0.0845 0.0974 8767
C5–H14 0.1228 0.1079 -3172
C6–H15 0.1109 0.1082 -562
C9–H16 0.1087 0.1092 -24
C9–H17 0.1103 0.1091 -64
C10–H18 0.1107 0.1088 -747
C10–H19 0.1116 0.1094 -867
O11–H20 0.0990 0.0963 -1088

# COC[SiH2]OCC(C)(C)C

Energy above the relaxed shape: 392.7 kJ/mol

| atom | x (nm) | y (nm) | z (nm) | Fx (kJ/mol/nm) | Fy (kJ/mol/nm) | Fz (kJ/mol/nm) |
| --- | --- | --- | --- | --- | --- | --- |
| C1 | 0.0439 | 0.1951 | -0.2887 | -1065 | 789 | 3714 |
| O2 | -0.0330 | 0.1792 | -0.1638 | 3257 | 1252 | 1660 |
| C3 | -0.1521 | 0.1145 | -0.1734 | 542 | -2371 | -3586 |
| Si4 | -0.2229 | 0.0808 | -0.0098 | -5930 | 5403 | -4099 |
| O5 | -0.1625 | -0.0245 | 0.0730 | 6756 | -3420 | 5896 |
| C6 | -0.0181 | 0.0247 | 0.1276 | -801 | -1350 | -1534 |
| C7 | 0.0728 | -0.1009 | 0.1265 | -2192 | 723 | -2452 |
| C8 | 0.2036 | -0.0614 | 0.1741 | 5413 | 2532 | 89 |
| C9 | 0.0194 | -0.2162 | 0.2122 | -2181 | -135 | -4145 |
| C10 | 0.0731 | -0.1323 | -0.0218 | 2693 | -2400 | -1617 |
| H11 | -0.0252 | 0.2560 | -0.3324 | -1360 | 1180 | -2834 |
| H12 | 0.0552 | 0.0970 | -0.3181 | 701 | -1674 | -1579 |
| H13 | 0.1311 | 0.2564 | -0.2694 | 279 | -532 | 230 |
| H14 | -0.1322 | 0.0128 | -0.2323 | -542 | 1233 | 1037 |
| H15 | -0.2116 | 0.1699 | -0.2469 | -871 | -44 | 294 |
| H16 | -0.2536 | 0.2199 | 0.0351 | 530 | -146 | 624 |
| H17 | -0.3605 | 0.0257 | -0.0265 | 45 | 69 | -369 |
| H18 | -0.0219 | 0.0495 | 0.2262 | -1371 | 752 | 2907 |
| H19 | 0.0190 | 0.1216 | 0.0807 | -462 | -1622 | -446 |
| H20 | 0.1970 | -0.0069 | 0.2752 | 300 | -1271 | -1020 |
| H21 | 0.2577 | 0.0286 | 0.1074 | -1578 | -2109 | 1241 |
| H22 | 0.2935 | -0.1445 | 0.1699 | -2501 | 1699 | 473 |
| H23 | 0.0084 | -0.1822 | 0.3092 | -260 | -80 | 2032 |
| H24 | -0.0758 | -0.2600 | 0.1617 | 886 | 1308 | 1289 |
| H25 | 0.0807 | -0.2986 | 0.1896 | 1416 | -905 | 746 |
| H26 | 0.1164 | -0.0537 | -0.0861 | -779 | 388 | 530 |
| H27 | 0.1582 | -0.2084 | -0.0429 | -1422 | 370 | 430 |
| H28 | -0.0202 | -0.1724 | -0.0656 | 500 | 359 | 485 |

Bond to hydrogen, length, relaxed length, force on H away from its neighbour:
C1–H11 0.1019 0.1093 2841
C1–H12 0.1030 0.1094 2121
C1–H13 0.1083 0.1088 -35
C3–H14 0.1192 0.1099 -1655
C3–H15 0.1096 0.1100 253
Si4–H16 0.1494 0.1477 -57
Si4–H17 0.1492 0.1473 -26
C6–H18 0.1017 0.1095 3052
C6–H19 0.1139 0.1094 -1347
C8–H20 0.1150 0.1091 -1516
C8–H21 0.1244 0.1091 -2877
C8–H22 0.1225 0.1089 -3004
C9–H23 0.1034 0.1091 1908
C9–H24 0.1163 0.1089 -1777
C9–H25 0.1052 0.1090 1374
C10–H26 0.1104 0.1091 -338
C10–H27 0.1161 0.1091 -1363
C10–H28 0.1106 0.1089 -744